## Geometry, calculated (isolated molecules, Å, at the energy minimum)

25
C11H9F3N2
C 0.6302 -0.5148 -2.0647
C -2.7597 -1.6598 2.7308
H -3.6983 -1.4898 3.2551
C -1.6424 0.1336 1.6858
F 3.0285 -1.5622 -3.0514
H -2.8291 -2.6333 2.2490
H -1.3989 -0.6498 -1.3900
N -2.6378 -0.6547 1.6938
C -0.5781 0.0935 2.6833
C 3.0039 -0.2510 -2.7855
N 0.2751 0.0954 3.4662
H -2.3983 1.1922 0.0379
F 4.1859 0.0714 -2.2532
H 1.0573 2.1987 0.6490
F 2.9222 0.3797 -3.9669
C -0.3011 0.8258 -0.2837
C 1.8604 0.1124 -1.8862
C 0.9345 1.4429 -0.1150
H -1.9372 -1.6665 3.4488
C 2.0164 1.0910 -0.9145
C -1.4706 1.1689 0.6056
H -1.3128 2.1452 1.0654
H 2.9745 1.5692 -0.7769
H 0.5181 -1.2786 -2.8204
C -0.4428 -0.1594 -1.2622

Structure: C/N=C(\C#N)Cc1ccc(C(F)(F)F)cc1